Proton affinity by substituent (calculated, gas phase, 298.15 K, from a machine-learned potential, ±0.5 kcal/mol)

substituent: molecule; product; proton affinity (kcal/mol)
hydroxymethyl: OCCSCCc1ccccc1; OCC[SH+]CCc1ccccc1; 209.6
tert-butyl: CC(C)(C)CSCCc1ccccc1; CC(C)(C)C[SH+]CCc1ccccc1; 211.8
amino: NCSCCc1ccccc1; NC[SH+]CCc1ccccc1; 210.5
methylsulfonyl: CS(=O)(=O)CSCCc1ccccc1; CS(=O)(=O)C[SH+]CCc1ccccc1; 200.6
hydroxy: OCSCCc1ccccc1; OC[SH+]CCc1ccccc1; 204.3
acetamido: CC(=O)NCSCCc1ccccc1; CC(=O)NC[SH+]CCc1ccccc1; 207.6
nitro: O=[N+]([O-])CSCCc1ccccc1; O=[N+]([O-])C[SH+]CCc1ccccc1; 191.4
methyl: CCSCCc1ccccc1; CC[SH+]CCc1ccccc1; 209.7
H: CSCCc1ccccc1; C[SH+]CCc1ccccc1; 207.2
mercapto: SCSCCc1ccccc1; SC[SH+]CCc1ccccc1; 203.7
4-pyridyl: c1ccc(CCSCc2ccncc2)cc1; c1ccc(CC[SH+]Cc2ccncc2)cc1; 204.4
chloro: ClCSCCc1ccccc1; ClC[SH+]CCc1ccccc1; 198.5
formyl: O=CCSCCc1ccccc1; O=CC[SH+]CCc1ccccc1; 204.3
ethyl: CCCSCCc1ccccc1; CCC[SH+]CCc1ccccc1; 210.1
benzyl: c1ccc(CCSCCc2ccccc2)cc1; c1ccc(CC[SH+]CCc2ccccc2)cc1; 212.6
phenyl: c1ccc(CCSCc2ccccc2)cc1; c1ccc(CC[SH+]Cc2ccccc2)cc1; 209.9
bromo: BrCSCCc1ccccc1; BrC[SH+]CCc1ccccc1; 198.5
methylthio: CSCSCCc1ccccc1; CSC[SH+]CCc1ccccc1; 205.9
trifluoromethyl: FC(F)(F)CSCCc1ccccc1; FC(F)(F)C[SH+]CCc1ccccc1; 196.8
carboxy: O=C(O)CSCCc1ccccc1; O=C(O)C[SH+]CCc1ccccc1; 204.2
4-cyanophenyl: N#Cc1ccc(CSCCc2ccccc2)cc1; N#Cc1ccc(C[SH+]CCc2ccccc2)cc1; 203.2
isopropyl: CC(C)CSCCc1ccccc1; CC(C)C[SH+]CCc1ccccc1; 210.6
acetyl: CC(=O)CSCCc1ccccc1; CC(=O)C[SH+]CCc1ccccc1; 207.6
ethynyl: C#CCSCCc1ccccc1; C#CC[SH+]CCc1ccccc1; 203.6
carbamoyl: NC(=O)CSCCc1ccccc1; NC(=O)C[SH+]CCc1ccccc1; 208.1
methoxy: COCSCCc1ccccc1; COC[SH+]CCc1ccccc1; 207.4
acetoxy: CC(=O)OCSCCc1ccccc1; CC(=O)OC[SH+]CCc1ccccc1; 206.0
cyano: N#CCSCCc1ccccc1; N#CC[SH+]CCc1ccccc1; 194.3
aminomethyl: NCCSCCc1ccccc1; NCC[SH+]CCc1ccccc1; 212.1
vinyl: C=CCSCCc1ccccc1; C=CC[SH+]CCc1ccccc1; 207.9
methoxycarbonyl: COC(=O)CSCCc1ccccc1; COC(=O)C[SH+]CCc1ccccc1; 207.0
fluoro: FCSCCc1ccccc1; FC[SH+]CCc1ccccc1; 198.2
cyclopropyl: c1ccc(CCSCC2CC2)cc1; c1ccc(CC[SH+]CC2CC2)cc1; 210.8